**Geometry and vibrations (calculated, isolated molecules, Å, at the energy minimum)**

CC(=O)c1cccc(C(=O)OCBr)c1, C10H9BrO3

23
CC(=O)c1cccc(C(=O)OCBr)c1 C10H9BrO3
C 1.3669 2.0059 2.1530
C 0.3028 1.0574 2.6412
O -0.0417 1.0423 3.8048
C -0.3292 0.1250 1.6547
C -1.3390 -0.7314 2.0993
C -1.9573 -1.6066 1.2177
C -1.5703 -1.6375 -0.1168
C -0.5604 -0.7892 -0.5653
C -0.1826 -0.8599 -1.9963
O -0.7163 -1.5514 -2.8202
O 0.8706 -0.0428 -2.2833
C 1.2429 0.0028 -3.6316
Br 0.1736 1.2947 -4.6117
C 0.0589 0.0938 0.3180
H 2.2110 1.4515 1.7429
H 1.7010 2.6150 2.9862
H 0.9768 2.6446 1.3610
H -1.6221 -0.6910 3.1412
H -2.7405 -2.2635 1.5671
H -2.0378 -2.3090 -0.8223
H 2.2644 0.3535 -3.6692
H 1.0936 -0.9514 -4.1210
H 0.8347 0.7473 -0.0494

Frequencies (harmonic, cm-1): 24, 35, 52, 73, 109, 137, 178, 183, 226, 284, 351, 354, 381, 422, 448, 453, 526, 602, 604, 652, 673, 697, 752, 765, 840, 856, 934, 968, 974, 978, 1017, 1020, 1033, 1049, 1101, 1107, 1132, 1181, 1248, 1289, 1317, 1326, 1347, 1352, 1398, 1458, 1478, 1478, 1488, 1522, 1634, 1651, 1750, 1801, 3047, 3118, 3132, 3168, 3196, 3210, 3217, 3221, 3227
Zero-point energy: 107.6 kcal/mol
Entropy at 298.15 K (vibrations below 60 cm^-1 counted as 60): 493.3 J/(mol K)
Rotational constants (GHz): 0.984, 0.221, 0.190

CC(=O)c1cccc(C(=O)OCF)c1, C10H9FO3

23
CC(=O)c1cccc(C(=O)OCF)c1 C10H9FO3
C 1.8879 -2.6345 -1.6039
C 2.5220 -1.3264 -1.2109
O 3.6980 -1.1077 -1.4168
C 1.6659 -0.2872 -0.5559
C 2.2536 0.9254 -0.1845
C 1.4978 1.9137 0.4270
C 0.1439 1.7064 0.6735
C -0.4464 0.5004 0.3045
C -1.8813 0.2144 0.5435
O -2.4260 -0.8243 0.2849
O -2.5290 1.2830 1.0862
C -3.8774 1.0735 1.3990
F -3.9669 0.4893 2.6288
C 0.3143 -0.4952 -0.3071
H 1.4676 -3.1337 -0.7311
H 2.6428 -3.2657 -2.0603
H 1.0737 -2.4666 -2.3086
H 3.3060 1.0665 -0.3843
H 1.9596 2.8462 0.7168
H -0.4509 2.4688 1.1522
H -4.3458 0.4163 0.6734
H -4.3330 2.0563 1.4498
H -0.1766 -1.4189 -0.5762

Frequencies (harmonic, cm-1): 33, 43, 60, 91, 127, 143, 174, 184, 219, 304, 354, 368, 422, 441, 454, 501, 573, 604, 608, 677, 697, 764, 770, 837, 850, 945, 969, 971, 1017, 1018, 1049, 1056, 1084, 1104, 1112, 1145, 1185, 1196, 1256, 1318, 1321, 1326, 1349, 1399, 1459, 1471, 1478, 1488, 1519, 1522, 1632, 1654, 1750, 1802, 3049, 3108, 3120, 3169, 3184, 3198, 3213, 3215, 3226
Zero-point energy: 109.2 kcal/mol
Entropy at 298.15 K (vibrations below 60 cm^-1 counted as 60): 477.2 J/(mol K)
Rotational constants (GHz): 1.636, 0.325, 0.279

CC(C)(C)COC(=O)c1cccc(C(=O)O)c1, C13H16O4

33
CC(C)(C)COC(=O)c1cccc(C(=O)O)c1 C13H16O4
C 2.1218 -1.2183 1.7244
C 2.1780 0.3069 1.7276
C 3.5468 0.7723 2.2182
C 1.0865 0.8708 2.6334
C 2.0109 0.8397 0.3147
O 0.7278 0.4249 -0.1838
C 0.4340 0.8433 -1.4205
O 1.1720 1.5192 -2.0944
C -0.9080 0.3778 -1.8664
C -1.3323 0.7345 -3.1449
C -2.5769 0.3247 -3.6066
C -3.3997 -0.4419 -2.7926
C -2.9757 -0.7981 -1.5131
C -3.8901 -1.6155 -0.6787
O -4.9763 -2.0020 -1.0282
O -3.3820 -1.8932 0.5394
C -1.7294 -0.3904 -1.0459
H 2.2782 -1.6028 2.7326
H 2.8975 -1.6347 1.0798
H 1.1557 -1.5747 1.3697
H 3.7254 0.4141 3.2320
H 4.3447 0.3897 1.5802
H 3.6114 1.8612 2.2291
H 0.0986 0.5546 2.3016
H 1.2301 0.5232 3.6569
H 1.1120 1.9615 2.6400
H 2.7851 0.4518 -0.3486
H 2.0584 1.9290 0.2946
H -0.6735 1.3311 -3.7592
H -2.9040 0.6026 -4.5978
H -4.3719 -0.7729 -3.1274
H -4.0526 -2.4208 0.9903
H -1.4026 -0.6676 -0.0566

Frequencies (harmonic, cm-1): 18, 37, 51, 54, 61, 126, 141, 166, 202, 227, 232, 239, 266, 268, 312, 336, 349, 376, 410, 413, 422, 457, 463, 514, 564, 599, 642, 682, 690, 744, 755, 799, 813, 847, 913, 939, 954, 954, 958, 960, 965, 977, 1016, 1018, 1021, 1068, 1083, 1096, 1114, 1159, 1180, 1212, 1242, 1260, 1301, 1313, 1326, 1334, 1348, 1396, 1403, 1404, 1412, 1438, 1462, 1486, 1493, 1494, 1502, 1513, 1517, 1524, 1529, 1641, 1652, 1777, 1801, 3027, 3029, 3033, 3050, 3100, 3102, 3105, 3107, 3111, 3117, 3120, 3197, 3212, 3218, 3238, 3778
Zero-point energy: 170.1 kcal/mol
Entropy at 298.15 K (vibrations below 60 cm^-1 counted as 60): 552.0 J/(mol K)
Rotational constants (GHz): 0.754, 0.249, 0.195

CC(C)(C)COC(=O)c1cccc(C(C)(C)C)c1, C16H24O2

42
CC(C)(C)COC(=O)c1cccc(C(C)(C)C)c1 C16H24O2
C 0.2817 -4.3839 2.7342
C 0.2594 -2.9886 2.1154
C -0.7011 -2.0946 2.8948
C 1.6642 -2.3923 2.1382
C -0.2188 -3.1447 0.6817
O -0.2461 -1.8494 0.0640
C -0.6412 -1.8381 -1.2184
O -0.9624 -2.8327 -1.8220
C -0.6319 -0.4696 -1.8005
C -1.0056 -0.3239 -3.1312
C -0.9973 0.9430 -3.6999
C -0.6208 2.0458 -2.9444
C -0.2458 1.9192 -1.6016
C 0.1638 3.1552 -0.8084
C 0.5008 2.8204 0.6423
C -0.9848 4.1697 -0.8130
C 1.4001 3.7859 -1.4587
C -0.2576 0.6433 -1.0444
H 0.6148 -4.3309 3.7707
H -0.7113 -4.8357 2.7222
H 0.9629 -5.0431 2.1942
H -1.7091 -2.5124 2.8928
H -0.7454 -1.0961 2.4617
H -0.3744 -2.0037 3.9312
H 1.6740 -1.3958 1.6988
H 2.3614 -3.0183 1.5789
H 2.0252 -2.3179 3.1645
H -1.2209 -3.5744 0.6439
H 0.4491 -3.7915 0.1111
H -1.2923 -1.1988 -3.6958
H -1.2830 1.0728 -4.7343
H -0.6193 3.0218 -3.4114
H 0.7782 3.7347 1.1672
H 1.3402 2.1280 0.7115
H -0.3525 2.3827 1.1612
H -1.2364 4.4875 -1.8241
H -1.8794 3.7418 -0.3600
H -0.7008 5.0557 -0.2433
H 1.6976 4.6793 -0.9075
H 2.2356 3.0855 -1.4550
H 1.2055 4.0742 -2.4912
H 0.0238 0.4897 -0.0152

Frequencies (harmonic, cm-1): 16, 31, 47, 49, 59, 122, 141, 143, 198, 227, 230, 234, 244, 266, 267, 277, 288, 321, 322, 335, 336, 350, 369, 388, 410, 412, 439, 451, 492, 534, 563, 574, 672, 712, 739, 770, 779, 834, 853, 918, 930, 939, 947, 954, 954, 956, 958, 960, 963, 964, 1007, 1017, 1024, 1048, 1055, 1068, 1083, 1107, 1134, 1166, 1191, 1242, 1245, 1246, 1260, 1283, 1311, 1321, 1325, 1338, 1349, 1400, 1401, 1402, 1403, 1410, 1430, 1437, 1459, 1486, 1488, 1490, 1492, 1494, 1494, 1502, 1508, 1513, 1513, 1517, 1524, 1528, 1530, 1636, 1651, 1774, 3026, 3028, 3028, 3028, 3032, 3033, 3047, 3096, 3101, 3103, 3104, 3104, 3105, 3108, 3110, 3111, 3114, 3116, 3116, 3119, 3178, 3196, 3215, 3234
Zero-point energy: 231.2 kcal/mol
Entropy at 298.15 K (vibrations below 60 cm^-1 counted as 60): 591.4 J/(mol K)
Rotational constants (GHz): 0.649, 0.224, 0.180